Reaction enthalpies from bond strengths (computed, isolated molecules, 298.15 K, bond dissociation enthalpies in kcal/mol, ±0.5 kcal/mol):

CN(C)C=CCCO + F -> CN(C)C=CCCF + O
Broken: C-O in CN(C)C=CCCO 96.1, F-H in F 136.3
Formed: C-F in CN(C)C=CCCF 113.6, O-H in O 118.6
ΔH = 232.4 - 232.2 = 0.2 kcal/mol

CC(C)C(=O)O + OO -> O=C(O)O + CC(C)O
Broken: C-C in CC(C)C(=O)O 91.0, O-O in OO 50.1
Formed: C-O in O=C(O)O 111.2, C-O in CC(C)O 95.4
ΔH = 141.1 - 206.6 = -65.5 kcal/mol

C=CC(F)CP(C)C + [H][H] -> CP(C)CCF + C=C
Broken: C-C in C=CC(F)CP(C)C 100.1, H-H in [H][H] 104.1
Formed: C-H in CP(C)CCF 98.0, C-H in C=C 110.5
ΔH = 204.2 - 208.5 = -4.3 kcal/mol

NC(=O)c1nc[nH]n1 + O -> NO + O=Cc1nc[nH]n1
Broken: N-C in NC(=O)c1nc[nH]n1 102.5, O-H in O 118.6
Formed: N-O in NO 63.6, C-H in O=Cc1nc[nH]n1 91.9
ΔH = 221.1 - 155.5 = 65.6 kcal/mol